Reaction enthalpies from bond strengths, calculated (isolated molecules, 298.15 K, bond dissociation enthalpies in kJ/mol, ±2 kJ/mol)

OCCN1C=CCC1 + ammonia (N) → ethanolamine (NCCO) + C1=CNCC1: ΔH 26 kJ/mol
  broken: C-N in OCCN1C=CCC1 281, N-H in ammonia (N) 449
  formed: C-N in ethanolamine (NCCO) 369, N-H in C1=CNCC1 335